# Computed tautomers (isolated molecules, 298.15 K, machine-learned potential, ±0.02 eV)

tautomer A	tautomer B	ΔH (A to B) (eV)	ΔG (A to B) (eV)
COC(=O)COC(=O)CC(C)C	COC(O)=COC(=O)CC(C)C	1.185	1.189
COC(=O)COC(=O)CC(C)C	COC(=O)COC(O)=CC(C)C	1.135	1.135
COC(=O)COC(=O)CC(C)C	COC(O)=COC(O)=CC(C)C	2.392	2.382
Cc1sccc1C=NO	Cc1sccc1CN=O	0.784	0.776
CC(=O)C(C)(O)C#N	C=C(O)C(C)(O)C#N	0.566	0.594